# Computed reaction thermochemistry (isolated molecules, 298.15 K, ±2 kJ/mol)

reaction,type,reaction enthalpy (kJ/mol)
CC(O)=CF + O → CC(O)(O)CF,reverse of the loss of water,-68
OC(O)(CF)CCl + Cl → CC(O)(O)CF + ClCl,reverse of the chlorination of a saturated carbon,109
CC(C)(O)O + CO → CC(O)(O)CO + C,reverse of the exchange of groups with methane,-33
C=C(O)CO + O → CC(O)(O)CO,reverse of the loss of water,-84
CC(O)(O)Cc1ccc(Cl)cc1 + Cl → CC(O)(O)Cc1ccccc1 + ClCl,reverse of the chlorination of the aromatic ring,123
CC(O)=Cc1ccccc1 + O → CC(O)(O)Cc1ccccc1,reverse of the loss of water,-59
CC + OC(O)F → CC(O)(O)F + C,reverse of the exchange of groups with methane,-45
OC(O)(F)CCl + Cl → CC(O)(O)F + ClCl,reverse of the chlorination of a saturated carbon,109